Calculated positions (Å), displacements from the relaxed shape (Å), forces (kJ/mol/Å, ±0.9) and work on the way back, half of force times distance (kJ/mol), distorted molecules. Atoms in the order of the SMILES, hydrogens last

# C[C@H](F)S(C)(=O)=O

Positions:
C1 -1.219 -0.979 1.311
C2 0.076 -0.471 0.739
F3 0.824 0.740 1.828
S4 -0.232 0.330 -0.850
C5 1.333 1.039 -1.246
O6 -0.514 -0.732 -1.771
O7 -1.173 1.389 -0.649
H8 -1.674 -1.685 0.621
H9 -1.899 -0.147 1.474
H10 -1.018 -1.479 2.256
H11 0.803 -1.262 0.555
H12 2.079 0.250 -1.297
H13 1.582 1.783 -0.497
H14 1.204 1.500 -2.222

Displacements:
C1 0.000 0.000 0.000
C2 0.000 0.000 0.000
F3 0.172 0.279 0.251
S4 0.000 0.000 0.000
C5 0.000 0.000 0.000
O6 0.000 0.000 0.000
O7 0.000 0.000 0.000
H8 0.000 0.000 0.000
H9 0.000 0.000 0.000
H10 0.000 0.000 0.000
H11 0.000 0.000 0.000
H12 0.000 0.000 0.000
H13 0.000 0.000 0.000
H14 0.000 0.000 0.000

Forces:
C1 46.4 67.0 69.5
C2 57.1 147.4 119.4
F3 -183.2 -305.9 -281.1
S4 39.0 103.0 35.9
C5 -4.6 -5.2 -3.6
O6 1.9 -15.7 28.8
O7 0.9 -24.2 -5.6
H8 12.9 -2.0 -16.7
H9 -4.3 -3.3 -1.4
H10 -5.1 -1.5 -2.8
H11 43.5 45.2 53.8
H12 -0.3 1.0 0.3
H13 -3.8 -4.8 5.3
H14 -0.7 -0.9 -1.6

Work:
C1 0.0
C2 0.0
F3 93.7
S4 0.0
C5 0.0
O6 0.0
O7 0.0
H8 0.0
H9 0.0
H10 0.0
H11 0.0
H12 0.0
H13 0.0
H14 0.0

Sum of the work: 93.7 kJ/mol. Energy above the relaxed shape: 138.6 kJ/mol

# FC(F)(F)C[C@H](Cl)Br

Positions:
F1 -0.600 -2.417 0.260
C2 0.127 -1.327 0.239
F3 0.835 -1.291 1.336
F4 1.038 -1.526 -0.732
C5 -0.530 0.028 0.032
C6 0.228 1.231 -0.303
Cl7 1.200 1.691 1.099
Br8 -0.928 2.585 -0.907
H9 -1.210 0.185 0.887
H10 -1.268 -0.093 -0.813
H11 0.844 1.051 -1.121

Displacements:
F1 0.040 -0.074 0.007
C2 -0.066 -0.031 -0.001
F3 -0.034 0.024 -0.050
F4 -0.036 -0.028 0.018
C5 0.062 0.051 0.007
C6 -0.037 0.047 -0.003
Cl7 -0.039 -0.022 0.027
Br8 -0.034 -0.039 -0.014
H9 -0.013 0.018 -0.022
H10 -0.011 0.116 0.004
H11 -0.098 0.056 0.003

Forces:
F1 -126.1 10.9 6.1
C2 200.3 111.3 -96.4
F3 45.9 -21.9 174.3
F4 12.0 2.8 -82.3
C5 -424.2 -195.3 -59.3
C6 75.6 -11.6 130.3
Cl7 24.1 46.7 -7.7
Br8 -62.9 86.8 -7.1
H9 47.0 12.1 -10.1
H10 73.7 -21.6 61.1
H11 134.6 -20.2 -109.0

Work:
F1 2.9
C2 8.3
F3 5.4
F4 1.0
C5 18.3
C6 1.9
Cl7 1.1
Br8 0.6
H9 0.1
H10 1.5
H11 7.3

Sum of the work: 48.4 kJ/mol. Energy above the relaxed shape: 48.0 kJ/mol

# C=C[C@H](OC/C=C/CO)OC(F)(F)F

Positions:
C1 2.258 0.252 -2.635
C2 2.359 -0.515 -1.559
C3 1.274 -0.703 -0.555
O4 1.807 -0.410 0.681
C5 0.624 -0.193 1.648
C6 -0.196 0.878 1.432
C7 -1.482 0.904 1.260
C8 -2.316 2.129 0.967
O9 -3.375 2.214 2.038
O10 0.929 -2.110 -0.500
C11 -0.153 -2.468 -1.179
F12 -0.215 -2.128 -2.487
F13 -1.229 -1.935 -0.536
F14 -0.208 -3.805 -1.070
H15 3.085 0.375 -3.343
H16 1.240 0.597 -2.928
H17 3.346 -0.887 -1.230
H18 0.350 -0.169 -0.816
H19 0.059 -1.168 1.660
H20 1.195 -0.181 2.588
H21 0.308 1.965 1.435
H22 -1.996 -0.019 1.156
H23 -2.899 2.024 0.061
H24 -1.789 3.021 0.940
H25 -2.991 2.238 2.891

Displacements:
C1 0.006 0.046 0.014
C2 -0.046 -0.042 -0.042
C3 -0.011 -0.009 0.007
O4 0.102 -0.080 -0.015
C5 -0.027 0.046 -0.015
C6 0.004 -0.090 0.000
C7 0.031 -0.014 0.057
C8 0.046 -0.002 -0.030
O9 0.009 -0.020 0.058
O10 -0.044 0.012 0.015
C11 -0.002 0.030 -0.052
F12 -0.025 0.018 -0.071
F13 0.019 0.028 0.025
F14 0.048 0.008 -0.021
H15 0.007 0.016 -0.016
H16 -0.054 -0.025 0.001
H17 -0.009 0.013 -0.004
H18 -0.029 -0.006 0.048
H19 0.007 -0.018 0.007
H20 0.028 -0.007 -0.030
H21 -0.004 0.040 -0.009
H22 0.028 0.018 -0.030
H23 -0.013 -0.046 0.016
H24 -0.052 -0.007 -0.042
H25 -0.030 -0.005 0.051

Forces:
C1 -106.7 -18.6 -97.7
C2 118.7 26.1 71.0
C3 58.3 -28.8 -44.3
O4 -248.9 106.0 60.6
C5 371.2 -551.0 106.5
C6 106.3 680.5 -54.9
C7 -192.7 52.5 -137.9
C8 -195.7 -199.6 236.6
O9 10.0 2.8 -254.5
O10 58.3 3.7 -75.1
C11 -18.2 -82.6 98.0
F12 3.9 -12.4 122.4
F13 -20.0 -33.8 -101.7
F14 -50.0 70.5 -53.1
H15 -40.1 11.4 42.0
H16 98.1 3.0 12.2
H17 -66.4 -0.8 -25.0
H18 31.4 19.6 19.2
H19 44.9 84.7 -12.4
H20 -36.6 30.5 -18.2
H21 -77.9 -232.7 1.9
H22 -58.9 -72.2 19.4
H23 1.0 -15.2 -10.6
H24 119.9 153.4 0.6
H25 90.1 3.3 95.1

Work:
C1 1.4
C2 4.8
C3 0.3
O4 17.4
C5 18.5
C6 30.4
C7 7.3
C8 7.9
O9 7.4
O10 1.8
C11 3.8
F12 4.5
F13 1.9
F14 0.4
H15 0.4
H16 2.7
H17 -0.3
H18 0.1
H19 0.6
H20 0.3
H21 4.5
H22 1.8
H23 -0.3
H24 3.7
H25 -1.1

Sum of the work: 120.1 kJ/mol. Energy above the relaxed shape: 120.7 kJ/mol

# Cc1ccc(CC(=C=O)[S@](C)=O)cc1

Positions:
C1 -0.961 -0.674 -3.814
C2 -0.566 -0.386 -2.334
C3 -0.887 0.837 -1.754
C4 -0.519 1.352 -0.563
C5 0.666 0.767 -0.028
C6 0.914 1.352 1.383
C7 1.110 0.232 2.277
C8 2.493 -0.163 2.917
O9 3.293 -0.837 3.191
S10 -0.028 -0.087 3.543
C11 -1.201 -0.897 2.142
O12 -0.864 1.237 3.770
C13 1.065 -0.419 -0.524
C14 0.515 -0.965 -1.846
H15 -1.019 -1.897 -3.711
H16 -2.021 -0.774 -4.075
H17 -0.335 -0.280 -4.753
H18 -1.833 1.582 -2.402
H19 -0.908 2.320 -0.200
H20 0.379 1.930 1.562
H21 2.010 1.979 1.062
H22 -2.252 -1.364 2.904
H23 -1.273 -0.240 1.448
H24 -0.685 -1.901 1.855
H25 1.850 -0.936 -0.085
H26 1.072 -1.949 -2.059

Displacements:
C1 0.029 0.115 -0.065
C2 -0.093 -0.119 0.104
C3 0.102 -0.061 0.120
C4 -0.027 -0.040 0.109
C5 0.131 0.034 -0.027
C6 -0.158 0.069 0.083
C7 -0.111 -0.026 -0.120
C8 0.118 0.081 0.131
O9 -0.088 -0.129 0.062
S10 0.111 0.042 0.062
C11 0.009 0.034 -0.137
O12 -0.059 0.085 -0.032
C13 0.013 0.014 0.037
C14 -0.040 -0.041 -0.085
H15 -0.144 -0.028 0.102
H16 0.023 -0.225 -0.195
H17 0.109 0.067 -0.170
H18 -0.039 0.161 -0.029
H19 0.006 0.028 0.045
H20 -0.023 -0.127 -0.120
H21 -0.027 0.217 -0.068
H22 -0.142 -0.156 0.082
H23 0.173 -0.011 -0.036
H24 0.024 -0.088 -0.029
H25 0.011 0.036 -0.037
H26 0.106 -0.113 0.118

Forces:
C1 -32.3 -404.6 -13.2
C2 -46.5 212.6 -407.3
C3 -565.3 323.3 -256.0
C4 164.9 66.4 -70.5
C5 -332.9 113.6 216.9
C6 1904.2 -1381.5 -848.5
C7 509.9 -153.5 354.1
C8 -1045.9 645.7 -432.9
O9 682.5 -526.9 237.6
S10 -418.2 219.8 -179.9
C11 -13.9 -790.6 842.5
O12 199.7 -256.3 14.8
C13 -89.4 -70.3 -368.0
C14 423.9 -211.5 529.5
H15 140.2 218.0 -98.5
H16 -13.7 169.1 27.9
H17 -112.3 -90.5 249.9
H18 274.2 -247.3 187.4
H19 19.2 -75.9 -17.3
H20 -1464.2 1528.6 522.3
H21 -265.7 -153.4 164.7
H22 284.9 200.7 -269.0
H23 -110.8 409.8 -421.1
H24 -79.0 192.0 17.0
H25 123.9 -94.7 70.8
H26 -137.7 157.3 -53.0

Work:
C1 23.3
C2 31.7
C3 54.1
C4 7.4
C5 22.8
C6 233.3
C7 47.5
C8 63.9
O9 -11.3
S10 24.2
C11 71.2
O12 17.0
C13 7.9
C14 26.6
H15 18.2
H16 21.9
H17 30.4
H18 28.0
H19 1.4
H20 111.6
H21 18.7
H22 46.9
H23 4.3
H24 9.6
H25 2.3
H26 19.3

Sum of the work: 932.1 kJ/mol. Energy above the relaxed shape: 972.8 kJ/mol

# CN(C)CC(=O)/N=C/[N+](=O)[O-]

Positions:
C1 -0.539 -1.558 -0.977
N2 -0.255 -0.886 0.234
C3 -0.847 -1.624 1.356
C4 1.124 -0.660 0.446
C5 1.617 0.431 -0.473
O6 2.362 0.284 -1.395
N7 1.108 1.723 -0.140
C8 -0.003 2.059 -0.555
N9 -0.561 3.434 -0.155
O10 0.110 4.100 0.666
O11 -1.624 3.707 -0.662
H12 -1.590 -1.671 -1.156
H13 -0.084 -1.028 -1.846
H14 -0.061 -2.582 -0.995
H15 -1.923 -1.769 1.210
H16 -0.403 -2.599 1.469
H17 -0.742 -1.030 2.299
H18 1.714 -1.530 0.302
H19 1.321 -0.347 1.485
H20 -0.720 1.596 -1.197

Displacements:
C1 -0.027 0.030 0.017
N2 0.029 -0.005 -0.026
C3 0.005 0.002 -0.017
C4 -0.011 -0.011 -0.019
C5 0.019 -0.021 -0.007
O6 0.005 -0.022 -0.009
N7 0.019 -0.003 -0.023
C8 0.021 -0.024 -0.009
N9 -0.011 0.018 -0.014
O10 0.027 0.015 0.019
O11 -0.008 -0.003 0.004
H12 -0.007 0.020 0.003
H13 0.002 0.001 -0.020
H14 -0.002 0.006 -0.003
H15 -0.006 0.001 0.007
H16 -0.019 0.015 -0.024
H17 -0.021 0.033 0.004
H18 -0.037 0.004 0.033
H19 0.025 -0.027 -0.007
H20 0.001 0.021 0.006

Forces:
C1 154.6 -98.5 -170.8
N2 -159.3 34.0 137.0
C3 -42.9 125.8 60.4
C4 61.3 86.2 83.6
C5 -35.8 42.1 1.9
O6 34.8 -12.9 -25.8
N7 55.6 -48.3 27.3
C8 -63.2 135.2 21.8
N9 215.8 -13.0 152.2
O10 -137.3 -86.9 -146.9
O11 -38.0 36.4 -10.6
H12 -51.3 5.7 7.1
H13 -38.6 -21.9 53.1
H14 -43.4 54.8 -1.1
H15 23.6 11.3 -20.2
H16 37.0 -54.8 16.6
H17 9.7 -55.8 -74.5
H18 78.0 -100.2 -44.2
H19 -31.1 8.0 -31.4
H20 -29.4 -47.0 -35.9

Work:
C1 5.0
N2 4.2
C3 0.5
C4 1.6
C5 0.8
O6 -0.3
N7 -0.3
C8 2.4
N9 2.4
O10 3.9
O11 -0.1
H12 -0.2
H13 0.6
H14 -0.2
H15 0.1
H16 1.0
H17 1.2
H18 2.4
H19 0.4
H20 0.6

Sum of the work: 25.8 kJ/mol. Energy above the relaxed shape: 26.1 kJ/mol